## Vibrations of C#C[C@H]1N[C@H]1C1CCC1, C8H11N (computed, gas phase, harmonic)

Frequencies (harmonic, cm-1): 52, 96, 140, 167, 223, 304, 369, 421, 532, 581, 624, 648, 665, 772, 790, 809, 848, 912, 936, 948, 962, 992, 1041, 1047, 1108, 1112, 1168, 1193, 1206, 1232, 1258, 1259, 1267, 1275, 1286, 1294, 1338, 1394, 1464, 1483, 1492, 1519, 2172, 3054, 3056, 3064, 3070, 3116, 3121, 3133, 3137, 3173, 3463, 3490
Zero-point energy: 107.6 kcal/mol
Entropy at 298.15 K (vibrations below 60 cm^-1 counted as 60): 386.1 J/(mol K)
Rotational constants (GHz): 2.925, 1.093, 0.906